Tautomers (computed, isolated molecules, 298.15 K, from a machine-learned potential, ±1.7 kJ/mol)

| tautomer A | tautomer B | ΔH (A to B) (kJ/mol) | ΔG (A to B) (kJ/mol) | B at equilibrium (%) |
| --- | --- | --- | --- | --- |
| CC(=O)NC(=O)NCO | C=C(O)N=C(O)NCO | 148 | 152 | <1 |
| CC(=O)NC(=O)NCO | CC(O)=NC(O)=NCO | 96 | 100 | <1 |
| CC(=O)NC(=O)NCO | CC(=O)NC(O)=NCO | 73 | 74 | <1 |
| CC(=O)NC(=O)NCO | C=C(O)NC(O)=NCO | 154 | 159 | <1 |
| CC(=O)NNC(=O)NN | C=C(O)NN=C(O)NN | 144 | 146 | <1 |
| CC(=O)NNC(=O)NN | CC(O)=NNC(O)=NN | 69 | 75 | <1 |
| CC(=O)NNC(=O)NN | CC(O)=NNC(=O)NN | 23 | 27 | <1 |
| CC(=O)NNC(=O)NN | C=C(O)NNC(=O)NN | 92 | 93 | <1 |
| CC(=O)NNC(=O)NS | CC(=O)NNC(O)=NS | 53 | 55 | <1 |
| CC(=O)NNC(=O)NS | C=C(O)NN=C(O)NS | 155 | 159 | <1 |
| CC(=O)NNC(=O)NS | CC(O)=NNC(O)=NS | 75 | 82 | <1 |
| CC(=O)NNC(=O)NS | C=C(O)NNC(=O)NS | 99 | 104 | <1 |